**Computed conformers of COC(=O)/C=C\C(=O)OCOC(F)(F)F (gas phase, atoms numbered as in the SMILES, hydrogens last, ±0.1 kcal/mol)**

conformer,shape,ΔE (kcal/mol)
1,C1-O2-C3-O4 7°; O2-C3-C5-C6 77°; C5-C6-C7-O8 8°; C6-C7-O9-C10 178°; C7-O9-C10-O11 -81°,0.00
2,C1-O2-C3-O4 2°; O2-C3-C5-C6 162°; C5-C6-C7-O8 115°; C6-C7-O9-C10 167°; C7-O9-C10-O11 -178°,0.28
3,C1-O2-C3-O4 0°; O2-C3-C5-C6 174°; C5-C6-C7-O8 105°; C6-C7-O9-C10 174°; C7-O9-C10-O11 -180°,0.59
4,C1-O2-C3-O4 -1°; O2-C3-C5-C6 -172°; C5-C6-C7-O8 -107°; C6-C7-O9-C10 -172°; C7-O9-C10-O11 178°,0.61
5,C1-O2-C3-O4 0°; O2-C3-C5-C6 179°; C5-C6-C7-O8 99°; C6-C7-O9-C10 179°; C7-O9-C10-O11 85°,1.04